Conformers, computed (isolated molecules, atoms numbered as in the SMILES, hydrogens last, from a machine-learned potential, ±0.004 eV):

COC[C@@H](B(O)O)C(=O)O

conformer: shape, energy above the lowest (eV)
- 1: C1-O2-C3-C4 179°; O2-C3-C4-B5 59°; C3-C4-B5-O6 146°; C4-B5-O6-H17 179°; C4-B5-O7-H18 1°; hydrogen bond O7-H···O2 1.87 Å, 0.000
- 2: C1-O2-C3-C4 178°; O2-C3-C4-B5 180°; C3-C4-B5-O6 89°; C4-B5-O6-H17 3°; C4-B5-O7-H18 177°; hydrogen bond O6-H···O9 1.99 Å, 0.010
- 3: C1-O2-C3-C4 175°; O2-C3-C4-B5 178°; C3-C4-B5-O6 84°; C4-B5-O6-H17 4°; C4-B5-O7-H18 -5°; hydrogen bond O6-H···O9 2.03 Å, 0.127
- 4: C1-O2-C3-C4 -178°; O2-C3-C4-B5 64°; C3-C4-B5-O6 128°; C4-B5-O6-H17 -11°; C4-B5-O7-H18 8°; hydrogen bond O7-H···O2 1.99 Å, 0.193

O=C(O)c1nncnc1/C=N/c1ccc2cccnc2n1

- 1: O1-C2-O3-H22 178°; O1-C2-C4-N5 -174°; N8-C9-C10-N11 35°; C10-N11-C12-C13 -150°; hydrogen bond O3-H···N5 1.98 Å, 0.000
- 2: O1-C2-O3-H22 2°; O1-C2-C4-N5 89°; N8-C9-C10-N11 178°; C10-N11-C12-C13 -151°, 0.035
- 3: O1-C2-O3-H22 -171°; O1-C2-C4-N5 158°; N8-C9-C10-N11 136°; C10-N11-C12-C13 -152°; hydrogen bond O3-H···N5 2.02 Å, 0.037
- 4: O1-C2-O3-H22 164°; O1-C2-C4-N5 36°; N8-C9-C10-N11 158°; C10-N11-C12-C13 -169°; hydrogen bond O3-H···N11 1.68 Å, 0.114